Bond lengths and angles of C=CC1=C[C@@H]1C=O (calculated, gas phase, atoms numbered as in the SMILES, hydrogens last)

bond,length (Å)
C1=C2,1.338
C2-C3,1.435
C3=C4,1.293
C4-C5,1.516
C5-C6,1.479
C6=O7,1.208
C5-C3,1.515
C1-H8,1.081
C1-H9,1.079
C2-H10,1.082
C4-H11,1.073
C5-H12,1.086
C6-H13,1.109

angle,value (degrees)
C1-C2-C3,121.6
C2-C3-C4,154.1
C2-C3-C5,141.0
C4-C3-C5,64.8
C3-C4-C5,64.7
C4-C5-C6,118.5
C4-C5-C3,50.5
C6-C5-C3,118.0
C5-C6-O7,124.5